## Conformers (calculated, isolated molecules, atoms numbered as in the SMILES, hydrogens last, ±0.4 kJ/mol)

### CCO/N=C\N1CC[C@H]2CCCC[C@@]21C(F)(F)F

conformer	shape	ΔE (kJ/mol)
1	C1-C2-O3-N4 -178°; C2-O3-N4-C5 -175°; N4-C5-N6-C7 18°; C13-C14-C15-F16 -173°; C8 on C9 equatorial; C15 on C14 axial; N6 on C14 equatorial	0.0
2	C1-C2-O3-N4 178°; C2-O3-N4-C5 179°; N4-C5-N6-C7 14°; C13-C14-C15-F16 64°; C8 on C9 equatorial; C15 on C14 axial; N6 on C14 equatorial	0.1
3	C1-C2-O3-N4 -73°; C2-O3-N4-C5 179°; N4-C5-N6-C7 14°; C13-C14-C15-F16 65°; C8 on C9 equatorial; C15 on C14 axial; N6 on C14 equatorial	0.6
4	C1-C2-O3-N4 -73°; C2-O3-N4-C5 175°; N4-C5-N6-C7 15°; C13-C14-C15-F16 -56°; C8 on C9 equatorial; C15 on C14 axial; N6 on C14 equatorial	0.6

### CCO/N=C\NC(=O)c1ncc(S(=O)(=O)N(C)C(=O)O)cc1Cl

conformer	shape	ΔE (kJ/mol)
1	C1-C2-O3-N4 73°; C2-O3-N4-C5 -176°; N4-C5-N6-C7 179°; C5-N6-C7-O8 0°; N6-C7-C9-N10 -3°; hydrogen bond O20-H···O15 1.74 Å	0.0
2	C1-C2-O3-N4 73°; C2-O3-N4-C5 -177°; N4-C5-N6-C7 -180°; C5-N6-C7-O8 0°; N6-C7-C9-N10 5°	0.0
3	C1-C2-O3-N4 -73°; C2-O3-N4-C5 177°; N4-C5-N6-C7 180°; C5-N6-C7-O8 0°; N6-C7-C9-N10 1°; hydrogen bond O20-H···O14 1.73 Å	0.2
4	C1-C2-O3-N4 -178°; C2-O3-N4-C5 -179°; N4-C5-N6-C7 180°; C5-N6-C7-O8 0°; N6-C7-C9-N10 9°	2.5
5	C1-C2-O3-N4 -73°; C2-O3-N4-C5 176°; N4-C5-N6-C7 180°; C5-N6-C7-O8 0°; N6-C7-C9-N10 -1°	2.9

### CCO/N=C/c1cccc2nc(N(C)C)oc12

conformer	shape	ΔE (kJ/mol)
1	C1-C2-O3-N4 -71°; C2-O3-N4-C5 179°; N4-C5-C6-C7 -176°; N11-C12-N13-C14 162°	0.0
2	C1-C2-O3-N4 -72°; C2-O3-N4-C5 178°; N4-C5-C6-C7 2°; N11-C12-N13-C14 -159°	0.1
3	C1-C2-O3-N4 -74°; C2-O3-N4-C5 176°; N4-C5-C6-C7 -4°; N11-C12-N13-C14 12°	0.1
4	C1-C2-O3-N4 180°; C2-O3-N4-C5 178°; N4-C5-C6-C7 -1°; N11-C12-N13-C14 158°	0.3
5	C1-C2-O3-N4 -179°; C2-O3-N4-C5 -179°; N4-C5-C6-C7 -179°; N11-C12-N13-C14 -12°	0.6

### CCO/N=C/c1ccoc1/C=N/O

conformer	shape	ΔE (kJ/mol)
1	C1-C2-O3-N4 -74°; C2-O3-N4-C5 176°; N4-C5-C6-C7 -1°; O9-C10-C11-N12 178°; C11-N12-O13-H23 180°	0.0
2	C1-C2-O3-N4 180°; C2-O3-N4-C5 -180°; N4-C5-C6-C7 0°; O9-C10-C11-N12 179°; C11-N12-O13-H23 180°	0.0
3	C1-C2-O3-N4 74°; C2-O3-N4-C5 -177°; N4-C5-C6-C7 0°; O9-C10-C11-N12 1°; C11-N12-O13-H23 -180°	4.2
4	C1-C2-O3-N4 -180°; C2-O3-N4-C5 -180°; N4-C5-C6-C7 0°; O9-C10-C11-N12 0°; C11-N12-O13-H23 -180°	4.2